## Proton affinities of COC(=O)c1cccc2cc(CO)[nH]c12, computed (gas phase, 298.15 K, from a machine-learned potential, ±0.6 kcal/mol)

ion formed: atom | proton affinity (kcal/mol)
COC(=[OH+])c1cccc2cc(CO)[nH]c12: O | 207.4